Calculated enthalpies of homolysis (gas phase, 298.15 K, ±0.4 kcal/mol)

CC=CP(C)(C)=O

| bond | radicals formed | enthalpy of homolysis (kcal/mol) |
| --- | --- | --- |
| C-C | [CH3] (methyl radical) + [CH]=CP(C)(C)=O | 101.6 |
| C-P | [CH]=CC + C[P](C)=O | 96.8 |
| C-P | CC=C[P](C)=O + [CH3] (methyl radical) | 85.1 |
| C-H | [CH2]C=CP(C)(C)=O + [H] (hydrogen atom) | 87.6 |
| C-H | C[C]=CP(C)(C)=O + [H] (hydrogen atom) | 106.0 |
| C-H | CC=[C]P(C)(C)=O + [H] (hydrogen atom) | 107.1 |
| C-H | [CH2]P(C)(=O)C=CC + [H] (hydrogen atom) | 102.9 |

CC=CP(C)C

| bond | radicals formed | enthalpy of homolysis (kcal/mol) |
| --- | --- | --- |
| C-C | [CH3] (methyl radical) + [CH]=CP(C)C | 100.5 |
| C-P | [CH]=CC + C[P]C | 84.9 |
| C-P | CC=C[P]C + [CH3] (methyl radical) | 70.0 |
| C-H | [CH2]C=CP(C)C + [H] (hydrogen atom) | 87.2 |
| C-H | C[C]=CP(C)C + [H] (hydrogen atom) | 106.2 |
| C-H | CC=[C]P(C)C + [H] (hydrogen atom) | 102.2 |
| C-H | [CH2]P(C)C=CC + [H] (hydrogen atom) | 97.6 |

CC=CS(C)=O

| bond | radicals formed | enthalpy of homolysis (kcal/mol) |
| --- | --- | --- |
| C-C | [CH3] (methyl radical) + [CH]=CS(C)=O | 101.7 |
| C-S | [CH]=CC + C[S]=O | 65.2 |
| C-S | CC=C[S]=O + [CH3] (methyl radical) | 50.9 |
| C-H | [CH2]C=CS(C)=O + [H] (hydrogen atom) | 87.3 |
| C-H | C[C]=CS(C)=O + [H] (hydrogen atom) | 106.5 |
| C-H | CC=[C]S(C)=O + [H] (hydrogen atom) | 108.6 |
| C-H | [CH2]S(=O)C=CC + [H] (hydrogen atom) | 102.1 |